**Computed molecules in contact (gas phase, best geometry found, against the relaxed molecules far apart, machine-learned potential, ±0.4 kJ/mol)**

pair: binding energy (kJ/mol)
CC#C[C@@H](F)Cl with c1ccsc1 (thiophene): 18